Conformers (computed, gas phase, atoms numbered as in the SMILES, hydrogens last, ±0.1 kcal/mol)

N#C[C@H]1CN(C=O)CCO1:

conformer	shape	energy above the lowest (kcal/mol)
1	C4-N5-C6-O7 0°	0.00
2	C4-N5-C6-O7 -177°	0.54
3	C4-N5-C6-O7 -177°	4.74
4	C4-N5-C6-O7 -1°	5.34

C=Cc1ccc(C#N)cn1:

conformer	shape	energy above the lowest (kcal/mol)
1	C1-C2-C3-C4 -180°	0.00
2	C1-C2-C3-C4 0°	0.73

C=C[SiH2]CCl:

conformer	shape	energy above the lowest (kcal/mol)
1	C1-C2-Si3-C4 -120°; C2-Si3-C4-Cl5 -61°	0.00
2	C1-C2-Si3-C4 -114°; C2-Si3-C4-Cl5 -180°	0.32
3	C1-C2-Si3-C4 -113°; C2-Si3-C4-Cl5 62°	0.34